Deprotonation enthalpies of CCCN(C)C(=O)CS, computed (gas phase, 298.15 K, ±0.02 eV):

ion formed: atom, deprotonation enthalpy (eV)
CCCN(C)C(=O)C[S-]: S, 14.921
CCCN(C)C(=O)[CH-]S: C, 15.797